House of single atoms of Mg and O, Mg8O8, computed

Start (Å):
O -4.16 0.07 -0.02
Mg -2.29 0.05 -0.02
O -0.16 -0.15 -0.05
Mg 1.69 0.05 -0.06
O 3.48 0.02 0.01
Mg 4.08 1.46 -0.03
O 4.15 3.27 0.09
Mg 4.20 5.26 -0.07
O 2.93 6.68 0.07
Mg 1.60 8.15 0.06
O 0.21 9.57 -0.05
Mg -1.16 8.56 -0.03
O -2.53 7.05 0.01
Mg -3.90 5.69 -0.08
O -4.10 3.87 0.01
Mg -4.23 1.96 0.06

Relaxed: Mg8O8
Energy released: 132 kcal/mol, ±2%

---

Ladder of single atoms of C and O, C9O8

Start (Å):
C (0.10, -0.01, -0.09); C (-0.02, 1.34, 0.02); C (-0.05, 2.86, -0.07); C (-0.06, 4.38, 0.01); C (0.04, 5.88, -0.01); C (0.16, 7.25, 0.02); C (-0.04, 8.75, -0.02); O (3.04, -0.03, -0.13); O (3.08, 1.34, 0.02); O (3.03, 2.92, 0.03); O (3.12, 4.41, 0.03); O (3.01, 5.80, 0.08); O (3.02, 7.28, 0.02); O (2.99, 8.72, 0.02); C (1.54, 1.70, -0.03); O (1.43, 4.48, -0.00); C (1.45, 7.35, -0.03)

Relaxed: C9O5 and O3
Energy released: 797 kcal/mol, ±2%

Relaxed positions (Å):
C 0.06 1.17 0.41
C 0.60 2.29 0.06
C 1.75 2.82 -0.50
C 1.98 4.26 -0.72
C 0.91 5.11 -0.32
C 0.04 5.95 -0.03
C -1.32 6.57 0.49
O -0.56 0.25 0.79
O 3.57 1.23 -1.14
O 5.03 3.47 0.54
O 4.86 4.54 1.19
O 3.72 4.71 1.73
O 0.27 8.45 -0.39
O -0.49 9.53 -0.19
C 2.77 1.99 -0.85
O 3.01 4.71 -1.22
C -0.39 7.35 0.01

Heated to 2200 K, 1.5 ps at each temperature: C8O4, O3 and CO

---

Snake of single atoms of Be and O, Be6O6

Start (Å):
O -0.11 -0.05 0.06
Be 0.81 1.26 0.03
O 1.90 2.17 -0.01
Be 3.08 1.17 0.06
O 3.93 -0.20 0.00
Be 4.80 -1.40 0.02
O 6.00 -2.03 0.08
Be 6.97 -0.98 0.09
O 7.81 0.39 -0.01
Be 8.73 1.58 -0.00
O 10.12 1.80 -0.01
Be 11.02 0.67 0.04

Relaxed: Be6O6
Energy released: 3.5 eV, ±2%

---

Stick-man of single atoms of F, F18

Start (Å):
F (0.51, 1.09, -0.07); F (-0.58, 1.04, 0.08); F (-1.15, 0.05, 0.07); F (-0.71, -0.98, -0.19); F (0.56, -0.97, -0.06); F (0.03, -2.29, 0.01); F (-0.06, -3.61, 0.06); F (0.04, -4.76, 0.04); F (-2.85, -2.23, -0.01); F (-1.76, -2.31, -0.02); F (1.70, -2.34, -0.11); F (2.76, -2.32, 0.04); F (-2.05, -7.92, -0.01); F (-1.58, -6.95, 0.09); F (-0.77, -6.02, -0.02); F (0.84, -6.09, -0.01); F (1.43, -6.88, 0.12); F (2.10, -7.87, -0.09)

Relaxed: 8 F2 and 2 F
Energy released: 2268 kcal/mol, ±2%

Relaxed positions (Å):
F (0.57, 3.70, -0.05); F (-0.72, 4.25, 0.09); F (-1.65, 1.63, -0.22); F (-2.01, 0.27, -0.29); F (1.14, 0.79, -0.08); F (-0.10, -1.94, -0.09); F (-0.36, -3.33, -0.12); F (-0.01, -6.11, -0.20); F (-4.35, -1.77, -0.30); F (-3.07, -2.37, -0.26); F (2.66, -1.51, 0.00); F (4.05, -1.24, 0.05); F (-3.30, -10.19, 0.03); F (-3.06, -8.87, 0.46); F (-0.94, -7.18, -0.16); F (2.19, -7.94, 0.25); F (3.10, -8.72, 1.00); F (4.34, -10.84, -0.21)